## Conformers (calculated, isolated molecules, atoms numbered as in the SMILES, hydrogens last, from a machine-learned potential, ±0.4 kJ/mol)

### C[C@H](c1csc2ccncc12)[C@@H]1O[C@H]1/C=N/O

conformer: shape, relative energy (kJ/mol)
- 1: C1-C2-C3-C4 -99°; C1-C2-C12-O13 50°; O13-C14-C15-N16 -140°; C15-N16-O17-H29 -179°, 0.00
- 2: C1-C2-C3-C4 -24°; C1-C2-C12-O13 -67°; O13-C14-C15-N16 -139°; C15-N16-O17-H29 -180°, 0.59
- 3: C1-C2-C3-C4 -24°; C1-C2-C12-O13 -68°; O13-C14-C15-N16 -142°; C15-N16-O17-H29 -180°, 0.64
- 4: C1-C2-C3-C4 -19°; C1-C2-C12-O13 162°; O13-C14-C15-N16 -143°; C15-N16-O17-H29 -179°, 1.58
- 5: C1-C2-C3-C4 114°; C1-C2-C12-O13 34°; O13-C14-C15-N16 -141°; C15-N16-O17-H29 -179°, 4.20

### C[C@H](c1cscn1)[C@H](CCCc1ncns1)S(N)(=O)=O

- 1: C1-C2-C3-C4 129°; C1-C2-C8-C9 47°; C2-C8-C9-C10 167°; C8-C9-C10-C11 173°; C9-C10-C11-C12 -69°; hydrogen bond N18-H···N13 2.17 Å, 0.00
- 2: C1-C2-C3-C4 5°; C1-C2-C8-C9 42°; C2-C8-C9-C10 63°; C8-C9-C10-C11 176°; C9-C10-C11-C12 175°, 3.94
- 3: C1-C2-C3-C4 -28°; C1-C2-C8-C9 -153°; C2-C8-C9-C10 172°; C8-C9-C10-C11 -53°; C9-C10-C11-C12 -54°, 4.33
- 4: C1-C2-C3-C4 126°; C1-C2-C8-C9 -60°; C2-C8-C9-C10 108°; C8-C9-C10-C11 -178°; C9-C10-C11-C12 64°, 4.66
- 5: C1-C2-C3-C4 118°; C1-C2-C8-C9 178°; C2-C8-C9-C10 61°; C8-C9-C10-C11 -179°; C9-C10-C11-C12 171°; hydrogen bond N18-H···N7 2.02 Å, 6.76

### C[C@H](c1cscn1)[C@@H](CCCc1ncns1)S(N)(=O)=O

- 1: C1-C2-C3-C4 -2°; C1-C2-C8-C9 -78°; C2-C8-C9-C10 -65°; C8-C9-C10-C11 -47°; C9-C10-C11-C12 -52°, 0.00
- 2: C1-C2-C3-C4 143°; C1-C2-C8-C9 88°; C2-C8-C9-C10 84°; C8-C9-C10-C11 -176°; C9-C10-C11-C12 72°, 2.50
- 3: C1-C2-C3-C4 108°; C1-C2-C8-C9 -175°; C2-C8-C9-C10 -159°; C8-C9-C10-C11 54°; C9-C10-C11-C12 62°, 3.11
- 4: C1-C2-C3-C4 -2°; C1-C2-C8-C9 -71°; C2-C8-C9-C10 -168°; C8-C9-C10-C11 -174°; C9-C10-C11-C12 68°; hydrogen bond N18-H···N13 2.20 Å, 6.66
- 5: C1-C2-C3-C4 13°; C1-C2-C8-C9 -71°; C2-C8-C9-C10 -169°; C8-C9-C10-C11 55°; C9-C10-C11-C12 56°, 9.00